Calculated enthalpies of isomers (gas phase, 298.15 K, machine-learned potential, ±0.3 kcal/mol)

C12H17P:

isomer: relative enthalpy (kcal/mol)
- CCc1cccc(/C=C\P(C)C)c1: 1.9
- CCc1cccc(/C=C/P(C)C)c1: 0.0

C17H16N6O:

- C[C@@H](c1cccc2ccc3nnoc3c12)[C@H]1CNc2nn[nH]c2C1: 0.0
- C[C@@H](c1cccc2ccc3nnoc3c12)[C@@H]1CNc2nn[nH]c2C1: 0.2

C13H17N5O4S2:

- N#Cc1c[nH]c(S(=O)(=O)NCS[C@@H]2C[C@@H](/C=N\O)[C@@H]3OCC[C@@H]32)n1: 6.3
- N#Cc1c[nH]c(S(=O)(=O)NCS[C@@H]2C[C@@H](/C=N/O)[C@@H]3OCC[C@@H]32)n1: 3.9
- N#Cc1c[nH]c(S(=O)(=O)NCS[C@@H]2C[C@@H](/C=N/O)[C@H]3OCC[C@H]32)n1: 0.0
- N#Cc1c[nH]c(S(=O)(=O)NCS[C@@H]2C[C@@H](/C=N\O)[C@@H]3OCC[C@H]32)n1: 17.4